Geometry, computed (isolated molecules, Å, at the energy minimum)

29
C12H11N3O3
H 1.018 -0.198 -3.243
O -0.987 -0.808 -0.664
H 0.994 0.962 -0.368
C 0.245 -0.878 -1.315
H -0.967 1.556 -1.676
N 1.088 -3.308 -1.735
C 1.278 0.203 -1.083
H -3.056 -0.542 0.579
C -0.583 1.191 -2.627
N -1.706 0.716 -3.420
C -2.430 -1.256 1.136
H 2.649 -0.517 3.131
H -0.134 2.044 -3.136
O -2.838 -1.910 2.056
H -0.695 -2.411 0.633
C 0.714 -2.227 -1.557
C 0.497 0.166 -2.366
H 2.317 -0.091 -1.081
C 1.287 3.049 4.123
H -2.143 -0.072 -2.959
C 0.878 0.818 2.802
H 1.450 3.950 4.661
H -1.396 0.395 -4.327
O 1.082 -1.193 1.931
C 1.095 2.026 3.515
C -0.989 -1.358 0.647
C 1.691 -0.266 2.717
C -0.087 -0.612 1.574
N -0.272 0.571 2.054
SMILES: C#Cc1coc([C@@H](C=O)O[C@]2(C#N)C[C@@H]2CN)n1

32
C12H12BrN5O2
N -0.402 0.759 -1.155
C 3.491 0.740 4.245
C 3.688 -1.146 5.863
H 4.506 -2.179 7.707
C -1.952 0.325 -2.975
C -2.840 1.511 -2.609
N 1.206 -0.301 1.889
C -0.005 0.071 -0.100
N -0.539 -1.174 0.006
C 4.124 -1.694 6.844
N 2.240 -1.078 3.858
H -3.254 -0.513 -4.440
H -1.431 1.164 -4.888
Br -4.163 1.085 -1.256
H -0.321 1.613 -3.577
N -1.239 -0.102 -1.766
H -2.240 2.316 -2.196
H -3.502 -1.192 -2.834
O 2.763 0.959 3.103
C -0.922 0.809 -3.993
H -0.262 -0.011 -4.271
H 4.145 1.527 4.565
O 1.462 1.713 0.803
C 3.181 -0.492 4.710
H -2.085 -1.665 -3.797
H -1.931 -2.077 -1.338
C -2.748 -0.842 -3.534
C 0.966 0.617 0.889
H 0.714 -1.180 1.828
C 2.055 -0.171 2.957
H -3.388 1.852 -3.482
C -1.316 -1.243 -1.056
SMILES: C#Cc1coc(NC(=O)c2ncn(C(C)(C)CBr)n2)n1

40
C16H19NO2S2
N 0.239 0.305 0.022
H 1.430 -3.219 2.782
S -4.140 1.785 -0.128
H 0.100 -2.420 1.958
H -3.879 0.346 -1.927
H -2.518 3.195 1.027
H 1.085 -6.973 -0.629
H -4.031 4.000 0.621
C -1.931 0.275 -1.022
H 0.959 -0.480 3.131
C -0.857 1.161 -0.408
H -2.947 1.813 -2.177
C 1.381 -5.957 -0.549
C 2.224 -0.240 1.340
C 1.710 -1.044 2.582
S -2.460 4.194 -1.128
H 0.729 2.226 -1.381
O 1.150 1.904 1.324
H -0.712 2.087 -2.375
H -2.210 -0.497 -0.303
H 0.317 -0.631 -0.337
H -0.440 3.842 0.112
C -3.255 3.339 0.240
C 2.113 -3.444 -0.335
C 1.173 0.765 0.883
H -0.188 4.406 -1.534
H 3.235 -2.960 -2.207
H 2.556 -1.209 3.247
C 2.449 -1.377 0.412
C 1.725 -4.804 -0.466
C 1.880 -2.545 0.763
C 2.817 -2.708 -1.250
H 3.114 0.336 1.583
C -0.733 3.684 -0.926
H -1.509 -0.226 -1.902
O 3.026 -1.432 -0.815
C -3.177 1.031 -1.453
H -1.250 1.622 0.498
C 1.184 -2.422 2.082
C -0.360 2.272 -1.357
SMILES: C#Cc1coc2c1CC[C@@H]2C(=O)NC1CCSCSCC1

34
C14H13N3O3S
N 0.561 -0.221 2.929
H 0.963 -1.815 -0.424
C -0.015 -1.569 -0.835
H -0.810 -0.549 0.906
C 1.697 0.071 2.353
N -3.713 1.686 -0.669
N 1.820 0.188 0.980
H -3.568 0.213 -3.690
C 5.242 0.783 2.665
H -1.920 -2.081 -2.891
H -1.291 -0.844 -3.956
C -1.345 -1.150 -2.911
C 2.143 -0.020 4.480
C 4.112 0.516 2.997
C -2.121 -0.122 -2.133
H 6.240 1.024 2.396
O 0.845 -0.267 4.295
O 1.362 1.191 -1.192
H -0.684 -2.397 -0.587
C 2.765 0.207 3.295
H 0.703 -0.568 -2.595
O 0.102 2.035 0.770
C 0.046 -1.400 -2.349
C -2.619 1.138 -0.150
H 0.470 -2.298 -2.799
H 2.754 0.370 0.639
C -1.783 0.246 -0.831
C -4.012 1.348 -1.929
C -0.571 -0.329 -0.138
S 0.673 0.957 0.037
H -4.898 1.809 -2.347
H 2.494 -0.030 5.497
H -2.378 1.419 0.868
C -3.264 0.459 -2.681
SMILES: C#Cc1conc1NS(=O)(=O)[C@@H]1CCCc2ccncc21

34
C14H13N3O3S
H 0.678 1.768 -4.193
C -2.163 0.708 2.898
H 1.746 2.725 -2.282
S 0.485 2.877 0.327
O 1.594 3.742 0.137
N -0.096 0.138 -3.307
H -2.728 -1.462 0.058
H 1.225 -1.194 3.076
C 0.556 1.229 -3.258
H 1.811 1.136 -1.514
H 1.376 -2.656 0.017
H -1.249 -2.301 2.264
C 0.333 0.605 2.104
C 1.064 1.454 1.214
C 0.552 -2.099 -0.411
H -0.027 -3.474 1.750
O -0.710 3.274 0.980
H 1.751 -1.309 -2.014
C -1.015 0.675 2.533
N 2.294 1.044 1.035
H -3.173 0.766 3.221
C 0.773 -1.336 -1.554
N 0.070 2.298 -1.134
C -0.933 -2.951 1.446
H -1.715 -3.694 1.299
C -1.544 -0.685 -1.543
H -0.709 1.652 -1.061
C 1.261 -0.332 2.434
O 2.421 -0.096 1.814
C -0.701 -2.153 0.195
C -0.275 -0.614 -2.119
H -2.365 -0.153 -2.006
C 1.157 1.853 -2.017
C -1.744 -1.434 -0.391
SMILES: C#Cc1conc1S(=O)(=O)NC/C=N\c1ccc(C)cc1